Computed positions (Å) and forces (kcal/mol/Å, ±0.2), a distorted molecule. Atoms in the order of the SMILES, hydrogens last

## O=C=C/C=C/C(F)F

Energy above the relaxed shape: 61.6 kcal/mol

| atom | x (Å) | y (Å) | z (Å) | Fx (kcal/mol/Å) | Fy (kcal/mol/Å) | Fz (kcal/mol/Å) |
| --- | --- | --- | --- | --- | --- | --- |
| O1 | 2.862 | -1.533 | -2.340 | 16.1 | -11.3 | -21.9 |
| C2 | 2.326 | -0.727 | -1.739 | -96.6 | 82.0 | 123.5 |
| C3 | 1.549 | 0.136 | -0.665 | 92.6 | -108.2 | -125.9 |
| C4 | 0.232 | -0.157 | -0.266 | 85.5 | -184.1 | -224.0 |
| C5 | -0.307 | 0.476 | 0.583 | -193.9 | 85.5 | 187.0 |
| C6 | -1.728 | 0.186 | 0.973 | -17.3 | 43.5 | -91.1 |
| F7 | -1.957 | -0.043 | 2.203 | -2.7 | -13.4 | 75.2 |
| F8 | -2.508 | 1.374 | 0.663 | 21.0 | -27.6 | 6.8 |
| H9 | 2.169 | 0.883 | -0.309 | 19.3 | 32.4 | 13.6 |
| H10 | -0.373 | -1.012 | -0.751 | 31.3 | 30.8 | 9.7 |
| H11 | 0.136 | 1.185 | 1.127 | 36.6 | 66.9 | 44.1 |
| H12 | -2.199 | -0.594 | 0.351 | 8.2 | 3.7 | 3.0 |